**Geometry and vibrations, calculated (gas phase, Å, at the energy minimum)**

C=C[C@@H]1CC[C@H](CN)C1=O, C8H13NO:

Harmonic vibrations (cm^-1): 47, 89, 109, 137, 210, 239, 257, 290, 338, 440, 480, 512, 562, 625, 664, 677, 804, 833, 864, 890, 932, 938, 960, 981, 998, 1016, 1028, 1074, 1118, 1133, 1156, 1163, 1202, 1219, 1254, 1292, 1319, 1323, 1344, 1347, 1360, 1380, 1422, 1450, 1503, 1505, 1516, 1663, 1689, 1789, 3004, 3018, 3048, 3062, 3065, 3080, 3112, 3120, 3154, 3165, 3243, 3508, 3595
Zero-point energy: 5.475 eV
Entropy at 298.15 K (vibrations below 60 cm^-1 counted as 60): 412.1 J/(mol K)
Rotational constants (GHz): 1.834, 1.079, 1.028

23
C=C[C@@H]1CC[C@H](CN)C1=O C8H13NO
H -0.436 1.967 -1.700
H -2.220 1.208 1.350
H 2.068 -1.808 2.071
H 0.653 -1.352 -1.809
C 0.854 0.496 -0.830
C -0.905 -1.058 -0.353
H 2.541 -1.716 -0.401
O 1.953 0.996 -0.807
C -1.523 0.180 -1.017
C -1.422 1.936 1.394
H 2.090 -0.314 1.440
C -0.467 1.274 -0.857
H -0.960 -0.981 0.733
C 0.562 -0.997 -0.774
H 1.258 -2.791 0.155
H -1.675 -0.016 -2.080
C -0.531 2.078 0.415
H -1.369 2.554 2.278
N 1.579 -1.188 1.441
C 1.563 -1.746 0.090
H -1.389 -1.983 -0.660
H -2.489 0.456 -0.599
H 0.263 2.808 0.520

C=C[C@@H]1CC[C@@H](COC)C1=O, C9H14O2:

Harmonic vibrations (cm^-1): 32, 61, 99, 111, 133, 191, 217, 228, 280, 295, 338, 408, 510, 535, 554, 598, 636, 720, 781, 879, 907, 932, 936, 963, 984, 990, 1024, 1027, 1064, 1100, 1155, 1169, 1174, 1185, 1194, 1208, 1238, 1262, 1280, 1307, 1312, 1327, 1333, 1364, 1380, 1417, 1458, 1480, 1500, 1502, 1509, 1513, 1524, 1692, 1801, 2985, 2987, 2998, 3030, 3032, 3042, 3056, 3066, 3110, 3121, 3142, 3150, 3169, 3240
Zero-point energy: 5.886 eV
Entropy at 298.15 K (vibrations below 60 cm^-1 counted as 60): 443.4 J/(mol K)
Rotational constants (GHz): 2.321, 0.635, 0.565

25
C=C[C@@H]1CC[C@@H](COC)C1=O C9H14O2
H 1.226 -0.269 2.240
H 1.389 -3.077 -0.201
H -1.427 0.056 1.458
C 1.204 -0.935 0.195
H -2.656 0.236 -0.652
C 1.409 0.152 1.248
C 0.332 1.192 0.913
H -2.649 2.672 -2.234
H 2.945 -3.616 1.581
C 1.748 -2.300 0.464
H 2.415 0.566 1.241
C -0.306 -0.935 -0.028
H 2.979 -1.853 2.123
C -2.073 1.806 -2.573
O -0.940 -1.808 -0.566
C -1.885 0.974 -0.404
H 0.635 1.777 0.045
H 0.141 1.877 1.736
H -2.372 1.845 0.051
H -1.472 2.090 -3.432
C 2.600 -2.602 1.441
H -2.768 1.013 -2.864
H 1.607 -0.573 -0.762
C -0.893 0.352 0.549
O -1.190 1.359 -1.570

C=C[C@@H]1CC[C@H](COC)C1=O, C9H14O2:

Harmonic vibrations (cm^-1): 37, 66, 96, 113, 150, 186, 205, 228, 278, 301, 340, 422, 512, 539, 551, 600, 655, 698, 804, 867, 906, 923, 936, 966, 1000, 1004, 1020, 1027, 1064, 1113, 1133, 1150, 1170, 1187, 1203, 1209, 1241, 1246, 1290, 1299, 1321, 1327, 1348, 1350, 1373, 1416, 1458, 1480, 1493, 1500, 1508, 1510, 1525, 1692, 1798, 2970, 2984, 2998, 3030, 3050, 3057, 3068, 3071, 3108, 3124, 3143, 3150, 3169, 3240
Zero-point energy: 5.889 eV
Entropy at 298.15 K (vibrations below 60 cm^-1 counted as 60): 441.8 J/(mol K)
Rotational constants (GHz): 1.489, 0.799, 0.758

25
C=C[C@@H]1CC[C@H](COC)C1=O C9H14O2
C -0.836 -1.524 -2.629
C -0.810 1.678 0.137
H -1.228 -0.301 0.894
H 1.068 1.277 2.108
H 0.933 2.238 -1.083
C 1.338 0.556 0.172
H 0.114 -1.868 -3.046
H -0.806 -1.499 2.883
H -1.349 0.951 2.139
H -1.389 -2.374 -2.242
H -1.741 1.659 -0.426
O -0.621 -0.636 -1.556
O 2.413 0.119 -0.155
C 0.261 -1.676 2.861
H -0.523 1.093 -2.677
H 2.162 -1.049 2.246
H -1.417 -1.046 -3.424
C 0.402 1.347 -0.743
C 0.084 0.515 -1.969
H 1.019 0.228 -2.464
C 0.689 0.410 1.545
H -0.695 2.676 0.562
C -0.794 0.629 1.260
H 0.626 -2.566 3.352
C 1.100 -0.838 2.255

C=C[C@@H]1CC[C@H](Cl)C1=O, C7H9ClO:

Harmonic vibrations (cm^-1): 42, 103, 164, 187, 206, 288, 349, 432, 522, 544, 607, 633, 657, 726, 842, 887, 934, 939, 950, 999, 1026, 1030, 1052, 1118, 1170, 1191, 1200, 1251, 1267, 1293, 1311, 1327, 1346, 1370, 1457, 1487, 1507, 1693, 1811, 2987, 3041, 3068, 3125, 3131, 3145, 3152, 3169, 3243
Zero-point energy: 3.966 eV
Entropy at 298.15 K (vibrations below 60 cm^-1 counted as 60): 387.3 J/(mol K)
Rotational constants (GHz): 1.977, 1.043, 0.961

18
C=C[C@@H]1CC[C@H](Cl)C1=O C7H9ClO
C -0.938 0.075 0.552
Cl -0.088 -2.692 -0.884
C -0.625 -1.104 -1.519
C 0.294 0.707 -0.093
C 1.523 0.886 0.742
H -0.880 -1.250 -2.563
H -1.530 0.788 1.121
C 0.557 -0.147 -1.335
H 0.015 1.686 -0.507
C -1.710 -0.514 -0.636
O 1.506 -0.063 -2.067
H -2.203 0.286 -1.194
H -0.633 -0.728 1.223
H 2.421 1.134 0.190
H -2.460 -1.246 -0.351
H 2.493 0.905 2.603
C 1.567 0.760 2.067
H 0.691 0.515 2.650

C=C[C@@H]1CC[C@@H](F)C1=O, C7H9FO:

Harmonic vibrations (cm^-1): 49, 106, 187, 194, 252, 298, 372, 448, 502, 558, 564, 616, 739, 775, 898, 916, 939, 945, 992, 1021, 1026, 1050, 1132, 1150, 1190, 1193, 1202, 1272, 1305, 1318, 1326, 1328, 1364, 1394, 1458, 1503, 1514, 1692, 1820, 2994, 3036, 3050, 3061, 3122, 3135, 3152, 3170, 3243
Zero-point energy: 4.003 eV
Entropy at 298.15 K (vibrations below 60 cm^-1 counted as 60): 379.2 J/(mol K)
Rotational constants (GHz): 3.031, 1.196, 0.914

18
C=C[C@@H]1CC[C@@H](F)C1=O C7H9FO
O 0.305 2.491 -0.447
C -1.627 -0.451 -0.841
H 0.247 -1.478 -0.500
H 1.800 -1.797 1.182
C -0.110 1.364 -0.438
C 2.204 -0.813 1.376
F -1.854 1.628 -2.070
H -2.472 -0.083 -0.257
H -0.303 0.388 -2.331
H -1.987 -1.205 -1.535
H -0.567 0.686 1.477
C -0.511 -0.952 0.085
H 3.217 -0.759 1.746
C 0.086 0.330 0.669
C 1.491 0.295 1.179
H 1.927 1.265 1.388
H -0.875 -1.636 0.847
C -0.970 0.727 -1.532

C=C[C@@H]1CC[C@H](F)C1=O, C7H9FO:

Harmonic vibrations (cm^-1): 46, 100, 176, 199, 224, 301, 385, 436, 534, 543, 625, 655, 678, 841, 858, 921, 940, 951, 984, 1012, 1027, 1048, 1055, 1133, 1180, 1197, 1214, 1275, 1302, 1317, 1328, 1349, 1361, 1377, 1458, 1480, 1510, 1693, 1813, 2981, 3050, 3066, 3119, 3124, 3130, 3153, 3171, 3244
Zero-point energy: 4.003 eV
Entropy at 298.15 K (vibrations below 60 cm^-1 counted as 60): 379.7 J/(mol K)
Rotational constants (GHz): 2.445, 1.341, 1.086

18
C=C[C@@H]1CC[C@H](F)C1=O C7H9FO
C -1.681 0.969 -0.444
H 0.273 -1.193 -1.224
H 1.654 0.776 -0.894
C 0.717 -1.590 0.807
H -0.340 2.570 -1.011
H 0.166 -2.508 0.973
H -2.596 1.076 -1.021
H 0.846 1.150 0.629
C 1.805 -1.327 1.527
C -0.417 1.488 -1.090
C -1.354 -0.498 -0.119
H 2.151 -2.020 2.279
O -2.162 -1.335 0.185
H 2.377 -0.420 1.389
C 0.704 0.729 -0.367
C 0.157 -0.694 -0.251
H -0.431 1.221 -2.150
F -1.870 1.606 0.780